Conformers (calculated, isolated molecules, atoms numbered as in the SMILES, hydrogens last, from a machine-learned potential, ±0.4 kJ/mol):

N[C@H]1C[C@@H]2CC[C@H](OC(F)(F)F)CC[C@H]2C1

| conformer | shape | energy above the lowest (kJ/mol) |
| --- | --- | --- |
| 1 | H17-N1-C2-C3 -175°; C6-C7-O8-C9 139°; C7-O8-C9-F10 -63° | 0.0 |
| 2 | H17-N1-C2-C3 61°; C6-C7-O8-C9 105°; C7-O8-C9-F10 -178° | 1.8 |
| 3 | H17-N1-C2-C3 -64°; C6-C7-O8-C9 106°; C7-O8-C9-F10 -58° | 1.9 |
| 4 | H17-N1-C2-C3 -54°; C6-C7-O8-C9 104°; C7-O8-C9-F10 63° | 2.5 |
| 5 | H17-N1-C2-C3 71°; C6-C7-O8-C9 106°; C7-O8-C9-F10 -58° | 3.1 |

N[C@@H]1C[C@@H]2CC[C@@H](S)[C@H]2[C@@H]([C@@H](/C=N\O)CC2CNCNC2)C1

| conformer | shape | energy above the lowest (kJ/mol) |
| --- | --- | --- |
| 1 | H23-N1-C2-C3 -174°; C6-C7-S8-H34 -90°; C9-C10-C11-C12 -175°; C10-C11-C12-N13 -115°; C12-N13-O14-H39 -178°; N1 on C2 equatorial; C5 on C4 equatorial; C7 on C9 equatorial; C11 on C10 axial; C15 on C16 axial | 0.0 |
| 2 | H23-N1-C2-C3 61°; C6-C7-S8-H34 35°; C9-C10-C11-C12 -73°; C10-C11-C12-N13 -75°; C12-N13-O14-H39 -177°; N1 on C2 equatorial; C5 on C4 equatorial; C7 on C9 equatorial; C11 on C10 axial; C15 on C16 axial | 11.7 |
| 3 | H23-N1-C2-C3 -60°; C6-C7-S8-H34 -177°; C9-C10-C11-C12 -71°; C10-C11-C12-N13 -163°; C12-N13-O14-H39 176°; N1 on C2 equatorial; C5 on C4 equatorial; C7 on C9 equatorial; C11 on C10 axial; C15 on C16 axial | 16.0 |
| 4 | H23-N1-C2-C3 61°; C6-C7-S8-H34 -63°; C9-C10-C11-C12 -78°; C10-C11-C12-N13 -79°; C12-N13-O14-H39 -179°; N1 on C2 equatorial; C5 on C4 equatorial; C7 on C9 equatorial; C11 on C10 axial; C15 on C16 axial | 27.1 |
| 5 | H23-N1-C2-C3 -175°; C6-C7-S8-H34 -169°; C9-C10-C11-C12 99°; C10-C11-C12-N13 -118°; C12-N13-O14-H39 -179° | 32.4 |

N[C@@H]1C[C@@H]2CC[C@H](S)[C@@H]2[C@@H]([C@H](/C=N/O)CC2CNCNC2)C1

| conformer | shape | energy above the lowest (kJ/mol) |
| --- | --- | --- |
| 1 | H23-N1-C2-C3 -180°; C6-C7-S8-H34 175°; C9-C10-C11-C12 -160°; C10-C11-C12-N13 112°; C12-N13-O14-H39 -179° | 0.0 |
| 2 | H23-N1-C2-C3 -55°; C6-C7-S8-H34 -62°; C9-C10-C11-C12 -161°; C10-C11-C12-N13 -118°; C12-N13-O14-H39 179° | 5.4 |
| 3 | H23-N1-C2-C3 178°; C6-C7-S8-H34 171°; C9-C10-C11-C12 48°; C10-C11-C12-N13 95°; C12-N13-O14-H39 179° | 6.5 |
| 4 | H23-N1-C2-C3 -171°; C6-C7-S8-H34 -60°; C9-C10-C11-C12 -54°; C10-C11-C12-N13 120°; C12-N13-O14-H39 -179° | 6.7 |
| 5 | H23-N1-C2-C3 63°; C6-C7-S8-H34 -53°; C9-C10-C11-C12 -161°; C10-C11-C12-N13 114°; C12-N13-O14-H39 178° | 17.7 |

N[C@@H]1C[C@@H]2CCC[C@@H](NC(=O)c3ccncc3)[C@@H]2C1

| conformer | shape | energy above the lowest (kJ/mol) |
| --- | --- | --- |
| 1 | H20-N1-C2-C3 -166°; C7-C8-N9-C10 -132°; C8-N9-C10-O11 0°; N9-C10-C12-C13 156°; C3 on C4 axial; N9 on C8 equatorial; C19 on C18 equatorial; hydrogen bond N1-H···O11 2.30 Å | 0.0 |
| 2 | H20-N1-C2-C3 -165°; C7-C8-N9-C10 -129°; C8-N9-C10-O11 -1°; N9-C10-C12-C13 -156°; C3 on C4 axial; N9 on C8 equatorial; C19 on C18 equatorial | 0.1 |
| 3 | H20-N1-C2-C3 70°; C7-C8-N9-C10 -128°; C8-N9-C10-O11 0°; N9-C10-C12-C13 25°; C3 on C4 axial; N9 on C8 equatorial; C19 on C18 equatorial | 2.2 |
| 4 | H20-N1-C2-C3 57°; C7-C8-N9-C10 -82°; C8-N9-C10-O11 0°; N9-C10-C12-C13 167°; C3 on C4 axial; N9 on C8 equatorial; C19 on C18 equatorial | 6.8 |
| 5 | H20-N1-C2-C3 -176°; C7-C8-N9-C10 62°; C8-N9-C10-O11 2°; N9-C10-C12-C13 156°; C3 on C4 axial; N9 on C8 equatorial; C19 on C18 equatorial | 16.1 |